# Calculated enthalpies of isomers (isolated molecules, 298.15 K)

## C13H12O3 (±0.7 kcal/mol)

{"isomer": "CC#C/C(O)=C/C(=O)COc1ccccc1", "enthalpy_above_the_lowest_of_these_kcal_per_mol": 0.0}
{"isomer": "CC#CCC(=O)C(=O)COc1ccccc1", "enthalpy_above_the_lowest_of_these_kcal_per_mol": 7.5}
{"isomer": "C#CCC(=O)C(=O)Cc1ccc(OC)cc1", "enthalpy_above_the_lowest_of_these_kcal_per_mol": 8.6}
{"isomer": "C#CCCC(=O)C(=O)COc1ccccc1", "enthalpy_above_the_lowest_of_these_kcal_per_mol": 10.9}
{"isomer": "C=C[C@@H](O/C=C\\c1ccco1)c1ccco1", "enthalpy_above_the_lowest_of_these_kcal_per_mol": 16.0}

## C6H16NO2P (±0.5 kcal/mol)

{"isomer": "CP(C)(=O)C[C@@H](O)CCN", "enthalpy_above_the_lowest_of_these_kcal_per_mol": 0.0}
{"isomer": "CP(C)[C@@](N)(O)CCCO", "enthalpy_above_the_lowest_of_these_kcal_per_mol": 34.4}
{"isomer": "CN(C)C(O)(O)CP(C)C", "enthalpy_above_the_lowest_of_these_kcal_per_mol": 35.4}
{"isomer": "CP(C)COCOCCN", "enthalpy_above_the_lowest_of_these_kcal_per_mol": 57.3}

## C14H22N5O3P (±0.3 kcal/mol)

{"isomer": "C[P@@](CNC[C@]12CNCO[C@H]1CCN2)c1cnc(C(=O)O)cn1", "enthalpy_above_the_lowest_of_these_kcal_per_mol": 0.0}
{"isomer": "C[P@@](CNC[C@@]12CNCO[C@@H]1CCN2)c1cnc(C(=O)O)cn1", "enthalpy_above_the_lowest_of_these_kcal_per_mol": 2.8}
{"isomer": "C[P@@](CNC[C@]12CNCO[C@@H]1CCN2)c1cnc(C(=O)O)cn1", "enthalpy_above_the_lowest_of_these_kcal_per_mol": 5.1}
{"isomer": "C[P@@](CNC[C@@]12CNCO[C@H]1CCN2)c1cnc(C(=O)O)cn1", "enthalpy_above_the_lowest_of_these_kcal_per_mol": 6.3}